**Calculated acidities (gas phase, 298.15 K, ±0.02 eV)**

C(=Nc1ccc(CNc2ccccc2)cc1)n1cncn1:

ion formed: atom; deprotonation enthalpy (eV)
C(=Nc1ccc(C[N-]c2ccccc2)cc1)n1cncn1: N; 15.468

ON=CC1CC1B(O)O:

[O-]N=CC1CC1B(O)O: O; 15.279
[O-]B(O)C1CC1C=NO: O; 15.411

NCCCBr:

[NH-]CCCBr: N; 16.833

CS(=O)(=O)c1ccc(N)s1:

CS(=O)(=O)c1ccc([NH-])s1: N; 14.731
[CH2-]S(=O)(=O)c1ccc(N)s1: C; 15.809